Electron affinities of radicals (calculated, gas phase, 298.15 K, machine-learned potential, ±0.5 kcal/mol):

radical: anion | electron affinity (kcal/mol)
- CS[CH]C(C)=O: CS[CH-]C(C)=O | 41.4
- [CH2]C(=O)CSC: [CH2-]C(=O)CSC | 46.5
- C[Si](C)(C)[CH]C(=O)CCC(=O)O: C[Si](C)(C)[CH-]C(=O)CCC(=O)O | 73.4
- C[Si](C)(C)CC(=O)[CH]CC(=O)O: C[Si](C)(C)CC(=O)[CH-]CC(=O)O | 66.3
- C[Si](C)(C)CC(=O)C[CH]C(=O)O: C[Si](C)(C)CC(=O)C[CH-]C(=O)O | 52.0
- C[Si](C)(C)CC(=O)CCC([O])=O: C[Si](C)(C)CC(=O)CCC(=O)[O-] | 87.0
- C[Si](C)(C)[CH]C(=O)CCO: C[Si](C)(C)[CH-]C(=O)CCO | 60.5
- C[Si](C)(C)CC(=O)[CH]CO: C[Si](C)(C)CC(=O)[CH-]CO | 51.3
- C[Si](C)(C)CC(=O)CC[O]: C[Si](C)(C)CC(=O)CC[O-] | 56.2
- C[Si](C)(C)[CH]C(=O)Cc1cccs1: C[Si](C)(C)[CH-]C(=O)Cc1cccs1 | 56.3
- C[Si](C)(C)CC(=O)[CH]c1cccs1: C[Si](C)(C)CC(=O)[CH-]c1cccs1 | 44.0
- Cc1ccc([CH]C(=O)CC2CCC2)cc1: Cc1ccc([CH-]C(=O)CC2CCC2)cc1 | 48.5
- Cc1ccc(CC(=O)[CH]C2CCC2)cc1: Cc1ccc(CC(=O)[CH-]C2CCC2)cc1 | 45.0
- N#C[CH]C(=O)CBr: N#C[CH-]C(=O)CBr | 74.3
- N#CCC(=O)[CH]Br: N#CCC(=O)[CH-]Br | 61.2